Computed bonds broken and formed (gas phase, 298.15 K, bond dissociation enthalpies in kJ/mol, machine-learned potential, ±2 kJ/mol):

CC(=O)OC(F)Cl + N (ammonia) → CC(=O)OC(N)Cl + F (hydrogen fluoride): ΔH -27.0 kJ/mol
  broken: C-F in CC(=O)OC(F)Cl 479.0, N-H in N (ammonia) 448.6
  formed: C-N in CC(=O)OC(N)Cl 384.3, F-H in F (hydrogen fluoride) 570.3

CSC(O)C(C)O + OO (hydrogen peroxide) → CSC(O)O + CC(O)O: ΔH -257.7 kJ/mol
  broken: C-C in CSC(O)C(C)O 346.6, O-O in OO (hydrogen peroxide) 209.5
  formed: C-O in CSC(O)O 395.1, C-O in CC(O)O 418.7

NCc1ccc(CN)[nH]1 + ClCl (chlorine) → NCc1ccc(Cl)[nH]1 + NCCl: ΔH -92.0 kJ/mol
  broken: C-C in NCc1ccc(CN)[nH]1 434.3, Cl-Cl in ClCl (chlorine) 242.0
  formed: C-Cl in NCc1ccc(Cl)[nH]1 425.5, C-Cl in NCCl 342.8